# Calculated electron affinities of radicals (gas phase, 298.15 K, from a machine-learned potential, ±0.6 kcal/mol)

radical: anion, electron affinity (kcal/mol)
[CH2]S(=O)(=O)c1ccc(-c2ccncc2)cc1: [CH2-]S(=O)(=O)c1ccc(-c2ccncc2)cc1, 59.7
[CH2]S(=O)(=O)c1ccc(C(=O)OO)cc1: [CH2-]S(=O)(=O)c1ccc(C(=O)OO)cc1, 65.0
CS(=O)(=O)c1ccc(C(=O)O[O])cc1: CS(=O)(=O)c1ccc(C(=O)O[O-])cc1, 65.4
[CH2]S(=O)(=O)c1ccc(C(N)=O)cc1: [CH2-]S(=O)(=O)c1ccc(C(N)=O)cc1, 60.0
CS(=O)(=O)c1ccc(C([NH])=O)cc1: CS(=O)(=O)c1ccc(C([NH-])=O)cc1, 80.9
[CH2]S(=O)(=O)c1ccc(C=O)cc1: [CH2-]S(=O)(=O)c1ccc(C=O)cc1, 62.8
[CH2]S(=O)(=O)c1ccc(CO)cc1: [CH2-]S(=O)(=O)c1ccc(CO)cc1, 56.9
CS(=O)(=O)c1ccc(C[O])cc1: CS(=O)(=O)c1ccc(C[O-])cc1, 60.3
[CH2]S(=O)(=O)c1ccc(OS(=O)(=O)O)cc1: [CH2-]S(=O)(=O)c1ccc(OS(=O)(=O)O)cc1, 64.4
CS(=O)(=O)c1ccc(OS([O])(=O)=O)cc1: CS(=O)(=O)c1ccc(OS(=O)(=O)[O-])cc1, 126.8
[CH2]S(=O)(=O)c1ccc(S(C)(=O)=O)cc1: [CH2-]S(=O)(=O)c1ccc(S(C)(=O)=O)cc1, 64.9
[CH2]S(=O)(=O)c1ccc(S)cc1: [CH2-]S(=O)(=O)c1ccc(S)cc1, 56.9
CS(=O)(=O)c1ccc([S])cc1: CS(=O)(=O)c1ccc([S-])cc1, 70.3
[CH2]S(=O)(=O)c1ccc([SiH3])cc1: [CH2-]S(=O)(=O)c1ccc([SiH3])cc1, 57.9
[CH2]S(=O)c1ccc(C2CC2)cc1: [CH2-]S(=O)c1ccc(C2CC2)cc1, 45.4